# Computed geometry (gas phase, Å, at the energy minimum)

41
C15H22O2S2
C 1.070 0.199 -4.738
S -4.170 2.551 1.753
H 2.157 1.331 -0.339
C 1.274 -0.126 -3.282
C 1.218 -1.715 -1.463
H 0.006 0.232 -4.973
H 1.031 -2.719 -1.104
C 1.623 -0.732 -0.562
H 1.312 -1.998 1.123
H -3.722 -0.130 2.896
H 0.304 1.617 3.189
H -0.397 0.082 0.678
C -0.034 0.138 1.711
C 1.849 0.560 -1.033
C 1.845 -1.070 0.893
H 2.541 -0.881 -5.398
H -2.892 -2.168 1.818
H -4.233 -0.228 1.220
H -1.870 2.842 2.853
C -3.365 -0.076 1.866
H 3.753 -2.015 0.612
C -2.816 1.332 1.631
C -2.397 -1.223 1.597
O 1.357 -0.037 1.748
H -4.994 1.984 0.864
C -0.320 1.505 2.300
H 0.021 2.246 1.572
C -1.775 1.769 2.675
H 3.843 -0.295 1.015
H 1.859 1.863 -2.736
C 3.316 -1.226 1.221
H 3.440 -1.476 2.273
S -0.883 -1.228 2.587
C 1.676 0.857 -2.380
O 1.610 -0.784 -5.607
H -2.011 1.273 3.617
H -2.396 1.413 0.626
C 1.048 -1.419 -2.810
H 0.740 -2.189 -3.504
H 1.486 1.187 -4.953
H -2.106 -1.248 0.544
SMILES: C[C@@H](O[C@@H]1CC[C@H](S)CCS1)c1ccc(CO)cc1